# Computed geometry and vibrations (isolated molecules, Å, at the energy minimum)

## N#CC[C@H]1COC(=O)[C@H]1C1CCC1, C10H13NO2

Frequencies (harmonic, cm-1): 50, 72, 92, 96, 122, 147, 188, 203, 299, 310, 373, 379, 416, 508, 547, 602, 671, 710, 739, 788, 808, 855, 882, 914, 936, 940, 961, 966, 986, 1010, 1024, 1063, 1093, 1112, 1139, 1182, 1206, 1208, 1227, 1234, 1249, 1259, 1261, 1266, 1276, 1291, 1310, 1320, 1343, 1396, 1402, 1418, 1479, 1483, 1492, 1518, 1531, 1848, 2298, 3012, 3048, 3054, 3058, 3064, 3066, 3073, 3098, 3107, 3117, 3132, 3136, 3146
Zero-point energy: 136.7 kcal/mol
Entropy at 298.15 K (vibrations below 60 cm^-1 counted as 60): 458.0 J/(mol K)
Rotational constants (GHz): 1.143, 0.591, 0.427

26
N#CC[C@H]1COC(=O)[C@H]1C1CCC1
H 3.3735 -0.2531 -0.9637
H 1.6635 1.0946 0.7098
C 0.4079 -0.3740 -1.9811
H -1.0713 -1.1718 0.1940
C 2.8969 -1.1745 1.4679
C 1.5852 -1.0538 0.8334
C -1.5369 0.6382 1.3177
H 2.6498 1.2872 -1.4734
C 1.4779 0.2553 0.0420
H -2.4237 1.2191 -1.1203
N 3.9464 -1.2276 1.9494
H -3.6774 1.3216 1.0412
H -1.2474 0.2083 2.2753
H 0.0025 1.4268 -0.9683
H -3.4506 -0.4218 1.2594
H 0.8215 -1.0964 1.6083
C -2.4849 0.2748 -0.5784
C 0.1366 0.3757 -0.6865
O -0.3837 -0.8751 -2.7232
O 1.7475 -0.4231 -2.1990
C -1.1109 -0.0940 0.0240
C -3.0047 0.4875 0.8605
H 1.4368 -1.9131 0.1766
H -2.9705 -0.4631 -1.2092
C 2.4380 0.2696 -1.1451
H -1.2219 1.6825 1.2884

## CNCC(C)=O, C4H9NO

Frequencies (harmonic, cm-1): 70, 102, 123, 188, 275, 346, 436, 462, 621, 758, 832, 864, 955, 1008, 1048, 1159, 1166, 1198, 1223, 1317, 1369, 1397, 1451, 1466, 1474, 1486, 1501, 1509, 1534, 1779, 3004, 3019, 3044, 3067, 3081, 3113, 3127, 3163, 3524
Zero-point energy: 81.9 kcal/mol
Entropy at 298.15 K (vibrations below 60 cm^-1 counted as 60): 355.2 J/(mol K)
Rotational constants (GHz): 6.920, 2.243, 2.000

15
CNCC(C)=O
H 0.2172 -0.5218 -2.0379
H 0.9142 -0.0399 1.6136
C 1.2517 -0.5275 -1.6803
C -0.8937 -0.1281 0.5234
H 1.0332 -1.7733 -0.1027
C 0.6173 0.0667 0.5652
H -1.6722 1.8532 0.5936
H -2.7594 0.6140 1.2576
H 1.8118 -1.2602 -2.2562
H 1.6920 0.4513 -1.8697
C -1.7261 0.9379 1.1844
O -1.3842 -1.1058 0.0039
N 1.3811 -0.8357 -0.2604
H -1.3332 1.1704 2.1742
H 0.8504 1.0989 0.2915

## SC1=CCC[C@H]1C1CCC1, C9H14S

Frequencies (harmonic, cm-1): 68, 87, 118, 152, 210, 224, 255, 300, 329, 412, 478, 497, 624, 664, 780, 790, 805, 844, 877, 899, 911, 938, 945, 961, 965, 999, 1016, 1047, 1068, 1111, 1132, 1159, 1200, 1212, 1230, 1239, 1258, 1263, 1272, 1273, 1290, 1304, 1326, 1332, 1352, 1402, 1482, 1488, 1490, 1507, 1517, 1650, 2703, 2984, 3021, 3037, 3044, 3048, 3056, 3067, 3078, 3109, 3111, 3120, 3132, 3193
Zero-point energy: 130.7 kcal/mol
Entropy at 298.15 K (vibrations below 60 cm^-1 counted as 60): 414.6 J/(mol K)
Rotational constants (GHz): 1.611, 0.911, 0.604

24
SC1=CCC[C@H]1C1CCC1
H -0.1228 0.2596 2.5101
H -1.9678 1.3757 0.5463
H 1.6575 -1.3035 3.3048
H -1.1233 -1.1964 2.3338
C 1.1254 -1.5315 2.3844
C 1.7064 -0.9918 1.0597
C 0.2561 -0.7093 0.5949
H 2.2475 -0.0577 1.2173
H -2.7611 1.1851 -2.1095
H -1.8250 2.5650 -1.5612
H 0.4281 1.3886 0.2927
C -0.6178 1.0267 -2.4480
C 0.3331 0.5254 -1.6524
H -0.5239 1.1569 -3.5172
H 1.8617 0.2904 -3.3819
C -0.1666 -0.7434 2.0820
S 1.9373 -0.0342 -2.0863
H -2.0959 -0.1705 -0.2875
C -0.0724 0.5413 -0.1944
C -1.5882 0.7962 -0.2934
H 0.9533 -2.6053 2.3295
H -0.1436 -1.5842 0.0744
H 2.3164 -1.6581 0.4549
C -1.8145 1.4751 -1.6533

## CNc1cccc2ccc(NN)c(S(=O)(=O)Nc3nccnn3)c12, C14H15N7O2S

Frequencies (harmonic, cm-1): 21, 32, 53, 60, 75, 86, 119, 144, 162, 182, 200, 212, 238, 256, 265, 296, 302, 316, 331, 340, 345, 377, 382, 388, 403, 472, 497, 528, 542, 543, 563, 571, 594, 597, 623, 639, 671, 682, 702, 720, 746, 758, 771, 790, 810, 818, 848, 874, 877, 887, 918, 934, 938, 972, 977, 997, 999, 1032, 1055, 1070, 1106, 1120, 1139, 1150, 1155, 1176, 1182, 1184, 1193, 1208, 1233, 1284, 1314, 1315, 1326, 1352, 1360, 1375, 1402, 1416, 1434, 1453, 1464, 1482, 1500, 1504, 1528, 1538, 1564, 1579, 1591, 1608, 1624, 1649, 1669, 1696, 3004, 3085, 3136, 3180, 3182, 3184, 3201, 3216, 3225, 3245, 3403, 3471, 3550, 3558, 3583
Zero-point energy: 188.3 kcal/mol
Entropy at 298.15 K (vibrations below 60 cm^-1 counted as 60): 611.7 J/(mol K)
Rotational constants (GHz): 0.284, 0.231, 0.225

39
CNc1cccc2ccc(NN)c(S(=O)(=O)Nc3nccnn3)c12
N 2.1358 -2.7866 -3.1295
C 0.1350 2.3304 1.6580
C 2.6441 -1.1104 -1.0522
C -1.3095 -2.6585 2.4698
C 2.0977 1.0017 1.9139
C 2.7973 -0.5022 0.1463
H 1.5928 -3.6126 -2.9029
O -1.5977 0.9294 -2.6581
N -2.1619 -0.3363 -0.6394
H 0.3826 -1.7354 -3.3135
C 1.4342 -0.9529 -1.7850
H -1.1240 2.2202 -1.3074
C 1.8346 0.4046 0.6642
C -1.8099 3.5675 0.0870
H -2.4948 -1.2407 3.6023
C 1.2329 1.9301 2.4249
C -2.1018 -1.5224 2.6342
N -1.2253 2.3005 -0.3071
N 1.3269 -1.6372 -2.9734
S -1.1851 -0.2592 -1.9750
H 3.6900 -0.6795 0.7316
H -2.3667 3.4654 1.0176
H -1.0463 -3.3030 3.2947
H -0.4963 3.1194 2.0347
C -0.1466 1.7843 0.4124
C 0.4366 -0.0994 -1.2909
H -2.4131 0.6101 -0.3503
N -1.1319 -2.2412 0.2317
H 3.3908 -1.7749 -1.4526
N -2.3962 -0.7457 1.6093
C 0.6669 0.7038 -0.0929
H 2.4019 -2.8395 -4.1022
C -1.8759 -1.1568 0.4443
H -1.0624 4.3564 0.2157
H 2.9943 0.7132 2.4449
O -1.3105 -1.4936 -2.6801
H 1.4113 2.3903 3.3861
H -2.5083 3.8665 -0.6903
N -0.8409 -3.0057 1.2791

## O=C(Nc1c[nH]c(Cl)c1)[C@H](c1cnncn1)[C@H](Cl)Cc1nc[nH]n1, C13H12Cl2N8O

Frequencies (harmonic, cm-1): 19, 26, 30, 37, 54, 63, 71, 76, 110, 114, 132, 163, 201, 210, 220, 232, 273, 294, 328, 341, 364, 366, 398, 418, 429, 450, 488, 558, 578, 615, 638, 647, 669, 684, 693, 704, 718, 726, 761, 786, 813, 819, 829, 847, 875, 895, 925, 947, 962, 968, 988, 992, 998, 1007, 1014, 1051, 1069, 1098, 1108, 1118, 1131, 1143, 1174, 1206, 1214, 1233, 1246, 1257, 1291, 1305, 1319, 1323, 1335, 1347, 1351, 1384, 1406, 1441, 1472, 1477, 1479, 1494, 1499, 1521, 1562, 1565, 1575, 1595, 1668, 1746, 3072, 3077, 3088, 3138, 3202, 3252, 3274, 3274, 3309, 3454, 3673, 3695
Zero-point energy: 164.8 kcal/mol
Entropy at 298.15 K (vibrations below 60 cm^-1 counted as 60): 642.5 J/(mol K)
Rotational constants (GHz): 0.242, 0.133, 0.101

36
O=C(Nc1c[nH]c(Cl)c1)[C@H](c1cnncn1)[C@H](Cl)Cc1nc[nH]n1
N 0.8035 -2.6881 -4.0237
H 1.4101 1.5045 0.6572
C 0.9271 -2.0657 -2.8588
C -0.4341 -0.5694 3.5744
H -2.2897 4.8267 -0.5022
H -1.7401 -1.0410 -5.1626
N -1.8022 3.9890 -0.2407
N -0.1188 -0.6331 1.1526
C 1.1054 0.9605 -1.4079
Cl 2.7904 0.4159 -1.6568
C 0.0849 -1.1474 2.4388
H -1.0364 0.3109 3.7046
N -0.1706 -2.3106 -4.8550
C 1.1015 1.9835 -0.2712
H -0.2571 -1.1803 5.6039
C -2.2323 2.9492 0.4826
H 1.8276 2.7559 -0.5137
Cl 1.3477 -3.5293 5.2691
C -0.2307 2.6291 -0.0938
C -0.9640 -1.3238 -4.4654
N -0.9048 -0.6498 -3.3105
O 1.2606 -2.0233 -0.0085
C 0.8160 -2.3096 2.8164
C 0.7045 -2.3851 4.1804
N -0.5197 3.8049 -0.6222
N -1.2652 2.0610 0.5999
H -0.7059 0.1916 1.0802
C 0.1555 -0.2355 -1.2050
H 0.8140 1.4531 -2.3348
H -3.2237 2.8777 0.8936
C 0.0583 -1.0296 -2.4824
H 1.3469 -2.9799 2.1699
C 0.5012 -1.0716 0.0290
H 1.7187 -2.3983 -2.2086
N -0.0449 -1.3471 4.6390
H -0.8337 0.2050 -1.0678

## N=C(C=O)Cc1ccccc1, C9H9NO

Frequencies (harmonic, cm-1): 27, 42, 86, 151, 190, 263, 330, 410, 431, 465, 497, 566, 628, 670, 713, 752, 824, 844, 857, 862, 938, 983, 990, 1008, 1020, 1043, 1051, 1102, 1105, 1173, 1200, 1200, 1232, 1313, 1332, 1363, 1370, 1422, 1464, 1488, 1535, 1633, 1655, 1685, 1761, 2989, 3051, 3091, 3173, 3173, 3189, 3199, 3210, 3427
Zero-point energy: 100.3 kcal/mol
Entropy at 298.15 K (vibrations below 60 cm^-1 counted as 60): 411.5 J/(mol K)
Rotational constants (GHz): 3.062, 0.565, 0.557

20
N=C(C=O)Cc1ccccc1
C 1.6284 -0.5071 -1.9670
C -0.6632 -0.3955 1.9719
C -1.5674 -0.8369 3.0813
O -2.6719 -1.2866 2.8889
H -1.4694 -1.5833 0.4173
C -0.2216 1.2622 -0.8930
H 1.0261 0.3371 1.5334
C -0.2324 -0.0704 -0.4819
N 0.4681 0.0566 2.3420
H -2.1366 0.0184 0.5124
C 0.7047 -0.9485 -1.0258
H -0.9436 1.9531 -0.4768
C -1.1981 -0.5366 0.5666
H 0.7061 -1.9850 -0.7132
H 0.6928 2.7420 -2.1463
H -1.1387 -0.7153 4.0877
H 2.3433 1.1662 -3.1065
H 2.3448 -1.2005 -2.3840
C 0.7007 1.7075 -1.8338
C 1.6279 0.8228 -2.3731